# Computed heats of reaction (gas phase, 298.15 K, machine-learned potential, ±0.6 kcal/mol)

| reaction | reaction enthalpy (kcal/mol) | Gibbs energy of reaction (kcal/mol) |
| --- | --- | --- |
| CC(Br)=CC#N + Cl ⇌ CC(Cl)(Br)CC#N | -10.3 | 0.8 |
| CC(Br)=CC#N + ClCl ⇌ N#CC=C(Br)CCl + Cl | -24.2 | -23.6 |
| CC(Br)=CC#N + C ⇌ C#N + CC=C(C)Br | 8.2 | 7.5 |
| CC(Br)=CC#N + C ⇌ C=C(C)Br + CC#N | 2.9 | 1.8 |
| CC(Br)=CCN + Br ⇌ CC(Br)(Br)CCN | -14.2 | -3.0 |
| CC(Br)=CCN + [H][H] ⇌ CC(Br)CCN | -30.0 | -21.0 |
| CC(Br)=CCN + O ⇌ CC(Br)C(O)CN | -13.4 | -1.2 |
| CC(Br)=CCN + Cl ⇌ CC(Cl)(Br)CCN | -12.9 | -1.7 |
| CC(Br)=Cc1ccc(N)cc1 + [H][H] ⇌ CC(Br)Cc1ccc(N)cc1 | -28.9 | -20.4 |
| CC(Br)=Cc1ccc(N)cc1 + O ⇌ CC(Br)C(O)c1ccc(N)cc1 | -10.9 | 0.6 |
| CC(Br)=Cc1ccc(N)cc1 + Br ⇌ CC(Br)C(Br)c1ccc(N)cc1 | -15.8 | -4.8 |
| CC(Br)=Cc1ccc(N)cc1 + ClCl ⇌ Nc1ccc(C=C(Br)CCl)cc1 + Cl | -26.8 | -26.3 |
| CC(C#N)=CC(F)(F)F + C=CC=C ⇌ CC1(C#N)CC=CCC1C(F)(F)F | -41.9 | -25.9 |
| CC(C#N)=CC(F)(F)F + O ⇌ CC(=CC(F)(F)F)C(N)=O | -18.8 | -7.5 |
| CC(C#N)=CC(F)(F)F + O ⇌ CC(C#N)C(O)C(F)(F)F | -10.5 | 1.4 |
| CC(C#N)=CC(F)(F)F + Br ⇌ CC(C#N)C(Br)C(F)(F)F | -12.7 | -1.2 |